Calculated conformers (isolated molecules, atoms numbered as in the SMILES, hydrogens last, ±0.1 kcal/mol)

**CC(C)CC(=O)OC(=O)CN**

conformer: shape | relative energy (kcal/mol)
1: C1-C2-C4-C5 170°; C2-C4-C5-O6 -22°; C4-C5-O7-C8 177°; C5-O7-C8-O9 -105°; O7-C8-C10-N11 179° | 0.00
2: C1-C2-C4-C5 170°; C2-C4-C5-O6 -18°; C4-C5-O7-C8 -78°; C5-O7-C8-O9 -1°; O7-C8-C10-N11 179° | 0.00
3: C1-C2-C4-C5 -69°; C2-C4-C5-O6 -10°; C4-C5-O7-C8 -154°; C5-O7-C8-O9 30°; O7-C8-C10-N11 -173° | 0.01
4: C1-C2-C4-C5 -170°; C2-C4-C5-O6 17°; C4-C5-O7-C8 -169°; C5-O7-C8-O9 -142°; O7-C8-C10-N11 164° | 0.50
5: C1-C2-C4-C5 -179°; C2-C4-C5-O6 -120°; C4-C5-O7-C8 -170°; C5-O7-C8-O9 -150°; O7-C8-C10-N11 160° | 0.62

**CC(C)CC(=O)OC(=O)CN(C)C**

1: C1-C2-C4-C5 -171°; C2-C4-C5-O6 -99°; C4-C5-O7-C8 -163°; C5-O7-C8-O9 -139°; O7-C8-C10-N11 33° | 0.00
2: C1-C2-C4-C5 -167°; C2-C4-C5-O6 6°; C4-C5-O7-C8 -149°; C5-O7-C8-O9 -148°; O7-C8-C10-N11 32° | 0.01
3: C1-C2-C4-C5 58°; C2-C4-C5-O6 -116°; C4-C5-O7-C8 153°; C5-O7-C8-O9 147°; O7-C8-C10-N11 -32° | 0.49
4: C1-C2-C4-C5 -68°; C2-C4-C5-O6 -94°; C4-C5-O7-C8 -171°; C5-O7-C8-O9 -142°; O7-C8-C10-N11 40° | 1.24
5: C1-C2-C4-C5 68°; C2-C4-C5-O6 12°; C4-C5-O7-C8 153°; C5-O7-C8-O9 -32°; O7-C8-C10-N11 173° | 2.92

**CC(C)CC(=O)OC(=O)CP(C)C**

1: C1-C2-C4-C5 178°; C2-C4-C5-O6 -121°; C4-C5-O7-C8 -148°; C5-O7-C8-O9 27°; O7-C8-C10-P11 -96° | 0.00
2: C1-C2-C4-C5 -172°; C2-C4-C5-O6 28°; C4-C5-O7-C8 -37°; C5-O7-C8-O9 -11°; O7-C8-C10-P11 -92° | 0.20
3: C1-C2-C4-C5 169°; C2-C4-C5-O6 -15°; C4-C5-O7-C8 147°; C5-O7-C8-O9 -25°; O7-C8-C10-P11 93° | 0.43
4: C1-C2-C4-C5 58°; C2-C4-C5-O6 -124°; C4-C5-O7-C8 150°; C5-O7-C8-O9 -26°; O7-C8-C10-P11 92° | 0.88
5: C1-C2-C4-C5 179°; C2-C4-C5-O6 119°; C4-C5-O7-C8 -150°; C5-O7-C8-O9 23°; O7-C8-C10-P11 -93° | 0.91

**CCC(=O)OC(=O)CC(C)C**

1: C1-C2-C3-O4 -4°; C2-C3-O5-C6 -78°; C3-O5-C6-O7 -1°; O5-C6-C8-C9 -121°; C6-C8-C9-C10 -174° | 0.00
2: C1-C2-C3-O4 16°; C2-C3-O5-C6 -43°; C3-O5-C6-O7 -8°; O5-C6-C8-C9 -167°; C6-C8-C9-C10 68° | 0.13
3: C1-C2-C3-O4 16°; C2-C3-O5-C6 -44°; C3-O5-C6-O7 -11°; O5-C6-C8-C9 -65°; C6-C8-C9-C10 -59° | 0.22
4: C1-C2-C3-O4 109°; C2-C3-O5-C6 179°; C3-O5-C6-O7 -106°; O5-C6-C8-C9 -169°; C6-C8-C9-C10 -169° | 0.47
5: C1-C2-C3-O4 -107°; C2-C3-O5-C6 -168°; C3-O5-C6-O7 -142°; O5-C6-C8-C9 147°; C6-C8-C9-C10 171° | 0.61

**CCC(=O)OC(=O)CC(N)=O**

1: C1-C2-C3-O4 6°; C2-C3-O5-C6 -147°; C3-O5-C6-O7 28°; O5-C6-C8-C9 -159°; C6-C8-C9-N10 -24°; hydrogen bond N10-H···O7 2.00 Å | 0.00
2: C1-C2-C3-O4 2°; C2-C3-O5-C6 -170°; C3-O5-C6-O7 -137°; O5-C6-C8-C9 139°; C6-C8-C9-N10 38°; hydrogen bond N10-H···O7 2.04 Å | 0.40
3: C1-C2-C3-O4 -3°; C2-C3-O5-C6 155°; C3-O5-C6-O7 163°; O5-C6-C8-C9 -43°; C6-C8-C9-N10 167° | 0.50
4: C1-C2-C3-O4 -6°; C2-C3-O5-C6 153°; C3-O5-C6-O7 163°; O5-C6-C8-C9 -48°; C6-C8-C9-N10 -178° | 0.57
5: C1-C2-C3-O4 0°; C2-C3-O5-C6 -180°; C3-O5-C6-O7 -106°; O5-C6-C8-C9 -175°; C6-C8-C9-N10 -13°; hydrogen bond N10-H···O7 2.00 Å | 0.85

**CCC(=O)OC(=O)CN**

1: C1-C2-C3-O4 4°; C2-C3-O5-C6 -171°; C3-O5-C6-O7 -143°; O5-C6-C8-N9 163°; C6-C8-N9-H17 -55° | 0.00
2: C1-C2-C3-O4 2°; C2-C3-O5-C6 -156°; C3-O5-C6-O7 -144°; O5-C6-C8-N9 30°; C6-C8-N9-H17 -154° | 0.10
3: C1-C2-C3-O4 -49°; C2-C3-O5-C6 -62°; C3-O5-C6-O7 -6°; O5-C6-C8-N9 178°; C6-C8-N9-H17 58° | 0.22
4: C1-C2-C3-O4 -131°; C2-C3-O5-C6 50°; C3-O5-C6-O7 8°; O5-C6-C8-N9 -176°; C6-C8-N9-H17 61° | 0.49
5: C1-C2-C3-O4 -116°; C2-C3-O5-C6 -170°; C3-O5-C6-O7 -150°; O5-C6-C8-N9 160°; C6-C8-N9-H17 60° | 0.80